# Bond strengths of CC(=O)C1CCCCC1 (acetylcyclohexane), computed (isolated molecules, 298.15 K, from a machine-learned potential, ±2 kJ/mol)

bond	radicals formed	bond dissociation enthalpy (kJ/mol)
C-C	C[C]=O (acetyl radical) + [CH]1CCCCC1	343.8
C-C	[CH3] (methyl radical) + O=[C]C1CCCCC1	349.8
C-H	CC(=O)[C]1CCCCC1 + [H] (hydrogen atom)	370.5
C-H	[CH2]C(=O)C1CCCCC1 + [H] (hydrogen atom)	400.9
C-H	CC(=O)C1C[CH]CCC1 + [H] (hydrogen atom)	413.0
C-H	CC(=O)C1[CH]CCCC1 + [H] (hydrogen atom)	413.8
C-H	CC(=O)C1CC[CH]CC1 + [H] (hydrogen atom)	414.2